**Calculated bond lengths and angles (gas phase, atoms numbered as in the SMILES, hydrogens last)**

CS(=O)(=O)C1(/C=N/[C@H]2CC[C@H]3[C@H]2NCN3CCO)CCCC1

bond: length (Å)
- C1-S2: 1.768
- S2=O3: 1.436
- S2=O4: 1.438
- S2-C5: 1.809
- C5-C6: 1.506
- C6=N7: 1.266
- N7-C8: 1.454
- C8-C9: 1.560
- C9-C10: 1.563
- C10-C11: 1.517
- C11-C12: 1.506
- C12-N13: 1.456
- N13-C14: 1.475
- C14-N15: 1.510
- N15-C16: 1.456
- C16-C17: 1.517
- C17-O18: 1.413
- C5-C19: 1.550
- C19-C20: 1.531
- C20-C21: 1.525
- C21-C22: 1.527
- C22-C5: 1.546
- C12-C8: 1.520
- N15-C11: 1.452

angle: value (degrees)
- C1-S2-O3: 108.3
- C1-S2-O4: 107.3
- C1-S2-C5: 105.3
- O3-S2-O4: 119.4
- O3-S2-C5: 107.5
- O4-S2-C5: 108.1
- S2-C5-C6: 107.3
- S2-C5-C19: 110.7
- S2-C5-C22: 106.7
- C6-C5-C19: 112.2
- C6-C5-C22: 113.6
- C19-C5-C22: 106.2
- C5-C6-N7: 122.2
- C6-N7-C8: 116.7

CS(=O)(=O)C1(/C=N/[C@H]2CC[C@H]3[C@@H]2NCN3CCO)CCCC1

bond: length (Å)
- C1-S2: 1.767
- S2=O3: 1.436
- S2=O4: 1.437
- S2-C5: 1.799
- C5-C6: 1.508
- C6=N7: 1.266
- N7-C8: 1.455
- C8-C9: 1.532
- C9-C10: 1.528
- C10-C11: 1.532
- C11-C12: 1.560
- C12-N13: 1.470
- N13-C14: 1.444
- C14-N15: 1.465
- N15-C16: 1.450
- C16-C17: 1.517
- C17-O18: 1.420
- C5-C19: 1.559
- C19-C20: 1.530
- C20-C21: 1.525
- C21-C22: 1.528
- C22-C5: 1.539
- C12-C8: 1.531
- N15-C11: 1.472

angle: value (degrees)
- C1-S2-O3: 108.2
- C1-S2-O4: 108.0
- C1-S2-C5: 104.1
- O3-S2-O4: 119.5
- O3-S2-C5: 108.2
- O4-S2-C5: 107.8
- S2-C5-C6: 107.3
- S2-C5-C19: 107.1
- S2-C5-C22: 111.3
- C6-C5-C19: 110.4
- C6-C5-C22: 114.4
- C19-C5-C22: 106.1
- C5-C6-N7: 122.1
- C6-N7-C8: 117.4

CS(=O)(=O)C1(/C=N/[C@H]2CC[C@@H]3[C@@H]2NCN3CCO)CCCC1

bond: length (Å)
- C1-S2: 1.766
- S2=O3: 1.435
- S2=O4: 1.441
- S2-C5: 1.804
- C5-C6: 1.509
- C6=N7: 1.268
- N7-C8: 1.457
- C8-C9: 1.554
- C9-C10: 1.566
- C10-C11: 1.521
- C11-C12: 1.501
- C12-N13: 1.448
- N13-C14: 1.479
- C14-N15: 1.484
- N15-C16: 1.455
- C16-C17: 1.517
- C17-O18: 1.413
- C5-C19: 1.536
- C19-C20: 1.548
- C20-C21: 1.538
- C21-C22: 1.528
- C22-C5: 1.532
- C12-C8: 1.515
- N15-C11: 1.455

angle: value (degrees)
- C1-S2-O3: 108.1
- C1-S2-O4: 107.7
- C1-S2-C5: 104.5
- O3-S2-O4: 119.5
- O3-S2-C5: 108.5
- O4-S2-C5: 107.5
- S2-C5-C6: 106.0
- S2-C5-C19: 112.3
- S2-C5-C22: 109.9
- C6-C5-C19: 114.0
- C6-C5-C22: 110.7
- C19-C5-C22: 104.0
- C5-C6-N7: 121.7
- C6-N7-C8: 115.2

CS(=O)(=O)C1(/C=N/c2nccn2CCCO)CCC1

bond: length (Å)
- C1-S2: 1.762
- S2=O3: 1.444
- S2=O4: 1.434
- S2-C5: 1.794
- C5-C6: 1.500
- C6=N7: 1.275
- N7-C8: 1.393
- C8:N9: 1.318
- N9:C10: 1.372
- C10:C11: 1.369
- C11:N12: 1.375
- N12-C13: 1.453
- C13-C14: 1.525
- C14-C15: 1.515
- C15-O16: 1.416
- C5-C17: 1.548
- C17-C18: 1.545
- C18-C19: 1.545
- C19-C5: 1.548
- N12:C8: 1.360

angle: value (degrees)
- C1-S2-O3: 108.5
- C1-S2-O4: 108.5
- C1-S2-C5: 103.7
- O3-S2-O4: 119.0
- O3-S2-C5: 108.1
- O4-S2-C5: 108.1
- S2-C5-C6: 109.8
- S2-C5-C17: 115.2
- S2-C5-C19: 114.5
- C6-C5-C17: 114.9
- C6-C5-C19: 112.7
- C17-C5-C19: 88.6
- C5-C6-N7: 121.3
- C6-N7-C8: 115.7

CS(=O)(=O)C1(/C=N\c2nccn2CCCO)CCC1

bond: length (Å)
- C1-S2: 1.760
- S2=O3: 1.437
- S2=O4: 1.435
- S2-C5: 1.799
- C5-C6: 1.495
- C6=N7: 1.279
- N7-C8: 1.391
- C8:N9: 1.319
- N9:C10: 1.372
- C10:C11: 1.368
- C11:N12: 1.373
- N12-C13: 1.456
- C13-C14: 1.522
- C14-C15: 1.522
- C15-O16: 1.413
- C5-C17: 1.549
- C17-C18: 1.543
- C18-C19: 1.542
- C19-C5: 1.566
- N12:C8: 1.362

angle: value (degrees)
- C1-S2-O3: 108.3
- C1-S2-O4: 108.3
- C1-S2-C5: 106.2
- O3-S2-O4: 119.6
- O3-S2-C5: 106.2
- O4-S2-C5: 107.5
- S2-C5-C6: 109.5
- S2-C5-C17: 114.3
- S2-C5-C19: 106.0
- C6-C5-C17: 122.9
- C6-C5-C19: 112.5
- C17-C5-C19: 88.7
- C5-C6-N7: 130.9
- C6-N7-C8: 122.8

CS(=O)(=O)[C@]1(C=O)CC[C@H](Cl)N1

bond: length (Å)
- C1-S2: 1.762
- S2=O3: 1.436
- S2=O4: 1.434
- S2-C5: 1.813
- C5-C6: 1.530
- C6=O7: 1.204
- C5-C8: 1.538
- C8-C9: 1.526
- C9-C10: 1.521
- C10-Cl11: 1.826
- C10-N12: 1.433
- N12-C5: 1.441

angle: value (degrees)
- C1-S2-O3: 109.4
- C1-S2-O4: 108.4
- C1-S2-C5: 105.0
- O3-S2-O4: 119.9
- O3-S2-C5: 106.7
- O4-S2-C5: 106.5
- S2-C5-C6: 105.0
- S2-C5-C8: 112.5
- S2-C5-N12: 111.2
- C6-C5-C8: 110.1
- C6-C5-N12: 112.3
- C8-C5-N12: 105.9
- C5-C6-O7: 121.7
- C5-C8-C9: 101.6